Computed enthalpies of isomers (isolated molecules, 298.15 K)

**C5H6ClF (±1.4 kJ/mol)**

isomer	relative enthalpy (kJ/mol)
CC#CC[C@@H](F)Cl	106
C=C(/C=C/F)CCl	67
F/C=C\C=C\CCl	62
FCC#CCCCl	135
FCC=C=CCCl	131
F[C@@H]1CCC=C1Cl	0
F/C(=C\Cl)C1CC1	104
F[C@@H]1C[C@@H]1/C=C\Cl	111
FCC1=C[C@@H](Cl)C1	107

**C13H22N2OSi (±3 kJ/mol)**

isomer	relative enthalpy (kJ/mol)
CN(C[Si](C)(C)C)C(=O)Cc1ccc(N)cc1	27
C[Si](C)(C)c1ccc(CN[C@@H]2NCCO2)cc1	116
CO/C(Cc1ccc(N)cc1)=N/C[Si](C)(C)C	93
Cc1ccc([C@@H](N)C(=O)NC[Si](C)(C)C)cc1	0
COCc1nnc([Si](C)(C)C)c2c1CC[C@@H]2C	187

**C15H23N3OS2 (±4 kJ/mol)**

isomer	relative enthalpy (kJ/mol)
OCC[C@@]1(Cc2cnnnc2S)CCC[C@@H]2CSCC[C@@H]21	70
CC[C@@H]1CS[C@H](Cc2nccnc2C=O)[C@]1(SC)N(C)C	0

**C13H13F3O (±1.1 kJ/mol)**

isomer	relative enthalpy (kJ/mol)
COc1ccc([C@@H]2C[C@@H]2/C=C\C(F)(F)F)cc1	8
COc1ccc([C@@H]2C[C@@H]2/C=C/C(F)(F)F)cc1	0
COc1ccc([C@@H]2C[C@H]2/C=C\C(F)(F)F)cc1	7
COc1ccc([C@@H]2C[C@H]2/C=C/C(F)(F)F)cc1	6

**C12H13N3 (±3 kJ/mol)**

isomer	relative enthalpy (kJ/mol)
CC[C@@H]1[C@@H](C#N)[C@@H]1/N=C/c1ccncc1	135
c1ccc(CCCc2cccnn2)nc1	83
C=CN(C)c1cccc2nncc(C)c12	153
Cc1nccnc1CCc1ccncc1	0

**C11H12BrF3O2S (±3 kJ/mol)**

isomer	relative enthalpy (kJ/mol)
CS(=O)(=O)CC[C@@H](Br)c1ccc(C(F)(F)F)cc1	0
CS(=O)(=O)[C@@H](Br)CCc1ccc(C(F)(F)F)cc1	11